**Conformers of CC(C)(C)[C@H]1C[C@H](Nc2ncccn2)[C@H]2CC[C@H]21 (calculated, isolated molecules, atoms numbered as in the SMILES, hydrogens last, machine-learned potential, ±0.4 kJ/mol)**

conformer: shape, ΔE (kJ/mol)
- 1: C1-C2-C5-C6 179°; C6-C7-N8-C9 75°; C7-N8-C9-N10 -176°, 0.0
- 2: C1-C2-C5-C6 -62°; C6-C7-N8-C9 173°; C7-N8-C9-N10 175°, 0.1
- 3: C1-C2-C5-C6 56°; C6-C7-N8-C9 -59°; C7-N8-C9-N10 -2°, 11.5